**Computed bond dissociation enthalpies (gas phase, 298.15 K, some bonds left out, ±2 kJ/mol)**

CC(C)C1CN(F)CCO1:

bond,radicals formed,bond dissociation enthalpy (kJ/mol)
C-C,[CH3] (methyl radical) + C[CH]C1CN(F)CCO1,373.0
C-C,C[CH]C (isopropyl radical) + FN1C[CH]OCC1,365.4
F-N,CC(C)C1C[N]CCO1 + [F] (fluorine atom),298.8
C-H,[CH2]C(C)C1CN(F)CCO1 + [H] (hydrogen atom),426.6
C-H,C[C](C)C1CN(F)CCO1 + [H] (hydrogen atom),408.0
C-H,CC(C)[C]1CN(F)CCO1 + [H] (hydrogen atom),404.0
C-H,CC(C)C1[CH]N(F)CCO1 + [H] (hydrogen atom),405.8
C-H,CC(C)C1CN(F)C[CH]O1 + [H] (hydrogen atom),407.2

CC(C)C1CN(N(C)C)CCO1:

bond,radicals formed,bond dissociation enthalpy (kJ/mol)
C-C,[CH3] (methyl radical) + C[CH]C1CN(N(C)C)CCO1,372.3
C-C,C[CH]C (isopropyl radical) + CN(C)N1C[CH]OCC1,366.0
N-N,CC(C)C1C[N]CCO1 + C[N]C,240.2
C-N,C[N]N1CCOC(C(C)C)C1 + [CH3] (methyl radical),267.7
C-H,[CH2]C(C)C1CN(N(C)C)CCO1 + [H] (hydrogen atom),425.3
C-H,C[C](C)C1CN(N(C)C)CCO1 + [H] (hydrogen atom),407.8
C-H,CC(C)[C]1CN(N(C)C)CCO1 + [H] (hydrogen atom),403.8
C-H,CC(C)C1[CH]N(N(C)C)CCO1 + [H] (hydrogen atom),389.3
C-H,[CH2]N(C)N1CCOC(C(C)C)C1 + [H] (hydrogen atom),388.0
C-H,CC(C)C1CN(N(C)C)[CH]CO1 + [H] (hydrogen atom),389.4
C-H,CC(C)C1CN(N(C)C)C[CH]O1 + [H] (hydrogen atom),407.1

CC(C)C1CN(S(C)(=O)=O)CCO1:

bond,radicals formed,bond dissociation enthalpy (kJ/mol)
C-C,[CH3] (methyl radical) + C[CH]C1CN(S(C)(=O)=O)CCO1,372.6
C-C,C[CH]C (isopropyl radical) + CS(=O)(=O)N1C[CH]OCC1,369.1
N-S,CC(C)C1C[N]CCO1 + C[S](=O)=O,301.8
C-S,CC(C)C1CN([S](=O)=O)CCO1 + [CH3] (methyl radical),308.6
C-H,[CH2]C(C)C1CN(S(C)(=O)=O)CCO1 + [H] (hydrogen atom),426.5
C-H,C[C](C)C1CN(S(C)(=O)=O)CCO1 + [H] (hydrogen atom),408.3
C-H,CC(C)[C]1CN(S(C)(=O)=O)CCO1 + [H] (hydrogen atom),406.1
C-H,CC(C)C1[CH]N(S(C)(=O)=O)CCO1 + [H] (hydrogen atom),398.9
C-H,[CH2]S(=O)(=O)N1CCOC(C(C)C)C1 + [H] (hydrogen atom),433.1
C-H,CC(C)C1CN(S(C)(=O)=O)[CH]CO1 + [H] (hydrogen atom),399.4
C-H,CC(C)C1CN(S(C)(=O)=O)C[CH]O1 + [H] (hydrogen atom),409.4

CC(C)C1CN(S)CCO1:

bond,radicals formed,bond dissociation enthalpy (kJ/mol)
C-C,[CH3] (methyl radical) + C[CH]C1CN(S)CCO1,372.2
C-C,C[CH]C (isopropyl radical) + SN1C[CH]OCC1,365.3
N-S,CC(C)C1C[N]CCO1 + [SH] (sulfanyl radical),262.1
C-H,[CH2]C(C)C1CN(S)CCO1 + [H] (hydrogen atom),425.6
C-H,C[C](C)C1CN(S)CCO1 + [H] (hydrogen atom),407.8
C-H,CC(C)[C]1CN(S)CCO1 + [H] (hydrogen atom),403.5
C-H,CC(C)C1[CH]N(S)CCO1 + [H] (hydrogen atom),396.6
S-H,CC(C)C1CN([S])CCO1 + [H] (hydrogen atom),296.0
C-H,CC(C)C1CN(S)[CH]CO1 + [H] (hydrogen atom),396.4
C-H,CC(C)C1CN(S)C[CH]O1 + [H] (hydrogen atom),406.8

CC(C)C1CN(c2ccccc2)CCO1:

bond,radicals formed,bond dissociation enthalpy (kJ/mol)
C-C,[CH3] (methyl radical) + C[CH]C1CN(c2ccccc2)CCO1,372.2
C-C,C[CH]C (isopropyl radical) + [CH]1CN(c2ccccc2)CCO1,365.4
C-N,CC(C)C1C[N]CCO1 + [c]1ccccc1 (phenyl radical),398.6
C-H,[CH2]C(C)C1CN(c2ccccc2)CCO1 + [H] (hydrogen atom),424.9
C-H,C[C](C)C1CN(c2ccccc2)CCO1 + [H] (hydrogen atom),408.1
C-H,CC(C)[C]1CN(c2ccccc2)CCO1 + [H] (hydrogen atom),403.0
C-H,CC(C)C1[CH]N(c2ccccc2)CCO1 + [H] (hydrogen atom),381.4
C-H,CC(C)C1CN(c2[c]cccc2)CCO1 + [H] (hydrogen atom),465.1
C-H,CC(C)C1CN(c2c[c]ccc2)CCO1 + [H] (hydrogen atom),469.7
C-H,CC(C)C1CN(c2cc[c]cc2)CCO1 + [H] (hydrogen atom),474.9
C-H,CC(C)C1CN(c2ccccc2)[CH]CO1 + [H] (hydrogen atom),381.8
C-H,CC(C)C1CN(c2ccccc2)C[CH]O1 + [H] (hydrogen atom),406.8

CC(C)N1CCOC(C(=O)O)C1:

bond,radicals formed,bond dissociation enthalpy (kJ/mol)
C-C,[CH3] (methyl radical) + C[CH]N1CCOC(C(=O)O)C1,342.7
C-N,C[CH]C (isopropyl radical) + O=C(O)C1C[N]CCO1,334.9
C-C,CC(C)N1C[CH]OCC1 + O=[C]O,374.4
C-O,CC(C)N1CCOC([C]=O)C1 + [OH] (hydroxyl radical),458.2
C-H,[CH2]C(C)N1CCOC(C(=O)O)C1 + [H] (hydrogen atom),424.1
C-H,C[C](C)N1CCOC(C(=O)O)C1 + [H] (hydrogen atom),387.3
C-H,CC(C)N1[CH]COC(C(=O)O)C1 + [H] (hydrogen atom),384.7
C-H,CC(C)N1C[CH]OC(C(=O)O)C1 + [H] (hydrogen atom),412.6
O-H,CC(C)N1CCOC(C([O])=O)C1 + [H] (hydrogen atom),463.0
C-H,CC(C)N1[CH]C(C(=O)O)OCC1 + [H] (hydrogen atom),385.0

CC(C)N1CCOC(C(C)(C)C)C1:

bond,radicals formed,bond dissociation enthalpy (kJ/mol)
C-C,[CH3] (methyl radical) + C[CH]N1CCOC(C(C)(C)C)C1,339.7
C-N,C[CH]C (isopropyl radical) + CC(C)(C)C1C[N]CCO1,327.0
C-C,CC(C)N1C[CH]OCC1 + C[C](C)C (tert-butyl radical),356.0
C-C,C[C](C)C1CN(C(C)C)CCO1 + [CH3] (methyl radical),364.4
C-H,[CH2]C(C)N1CCOC(C(C)(C)C)C1 + [H] (hydrogen atom),423.5
C-H,C[C](C)N1CCOC(C(C)(C)C)C1 + [H] (hydrogen atom),385.0
C-H,CC(C)N1[CH]COC(C(C)(C)C)C1 + [H] (hydrogen atom),384.5
C-H,CC(C)N1CCO[C](C(C)(C)C)C1 + [H] (hydrogen atom),400.9
C-H,[CH2]C(C)(C)C1CN(C(C)C)CCO1 + [H] (hydrogen atom),425.8
C-H,CC(C)N1[CH]C(C(C)(C)C)OCC1 + [H] (hydrogen atom),381.8

CC(C)N1CCOC(C(F)(F)F)C1:

bond,radicals formed,bond dissociation enthalpy (kJ/mol)
C-C,[CH3] (methyl radical) + C[CH]N1CCOC(C(F)(F)F)C1,342.8
C-N,C[CH]C (isopropyl radical) + FC(F)(F)C1C[N]CCO1,332.7
C-C,CC(C)N1C[CH]OCC1 + F[C](F)F,402.8
C-F,CC(C)N1CCOC([C](F)F)C1 + [F] (fluorine atom),532.8
C-H,[CH2]C(C)N1CCOC(C(F)(F)F)C1 + [H] (hydrogen atom),424.6
C-H,C[C](C)N1CCOC(C(F)(F)F)C1 + [H] (hydrogen atom),387.6
C-H,CC(C)N1[CH]COC(C(F)(F)F)C1 + [H] (hydrogen atom),386.4
C-H,CC(C)N1C[CH]OC(C(F)(F)F)C1 + [H] (hydrogen atom),409.5
C-H,CC(C)N1CCO[C](C(F)(F)F)C1 + [H] (hydrogen atom),403.8
C-H,CC(C)N1[CH]C(C(F)(F)F)OCC1 + [H] (hydrogen atom),385.4